Acidities (computed, gas phase, 298.15 K, ±0.5 kcal/mol):

C=Cc1nc(O)cs1

ion formed        atom  deprotonation enthalpy (kcal/mol)
C=Cc1nc([O-])cs1  O     345.0

C=Cc1nc(S(C)(=O)=O)cs1

ion formed                   atom  deprotonation enthalpy (kcal/mol)
C=Cc1nc(S([CH2-])(=O)=O)cs1  C     364.1